Tautomers (calculated, isolated molecules, 298.15 K, machine-learned potential, ±0.5 kcal/mol)

{"tautomer_a": "C#Cc1ccccc1O", "tautomer_b": "C#CC1=CC=CCC1=O", "delta_h_a_to_b_kcal_per_mol": 21.7, "delta_g_a_to_b_kcal_per_mol": 20.6, "b_at_equilibrium": "<1"}
{"tautomer_a": "NC(=O)C(N)C(=O)NCBr", "tautomer_b": "NC(=O)C(N)C(O)=NCBr", "delta_h_a_to_b_kcal_per_mol": 12.6, "delta_g_a_to_b_kcal_per_mol": 13.0, "b_at_equilibrium": "<1"}
{"tautomer_a": "NC(=O)C(N)C(=O)NCBr", "tautomer_b": "N=C(C(O)=NCBr)C(N)O", "delta_h_a_to_b_kcal_per_mol": 35.3, "delta_g_a_to_b_kcal_per_mol": 35.8, "b_at_equilibrium": "<1"}
{"tautomer_a": "NC(=O)C(N)C(=O)NCBr", "tautomer_b": "N=C(O)C(N)=C(O)NCBr", "delta_h_a_to_b_kcal_per_mol": 24.8, "delta_g_a_to_b_kcal_per_mol": 26.2, "b_at_equilibrium": "<1"}
{"tautomer_a": "NC(=O)C(N)C(=O)NCBr", "tautomer_b": "N=C(C(=O)NCBr)C(N)O", "delta_h_a_to_b_kcal_per_mol": 23.1, "delta_g_a_to_b_kcal_per_mol": 23.3, "b_at_equilibrium": "<1"}